Calculated tautomeric equilibria (gas phase, 298.15 K, ±0.5 kcal/mol)

| tautomer A | tautomer B | ΔH (A to B) (kcal/mol) | ΔG (A to B) (kcal/mol) | B at equilibrium (%) |
| --- | --- | --- | --- | --- |
| O=CC(=O)CCC(=O)CC(=O)O | O=CC(=O)CCC(O)=CC(=O)O | -0.9 | 0.2 | 41 |
| O=CC(=O)CCC(=O)CC(=O)O | O=CC(=O)CC=C(O)CC(=O)O | 9.3 | 9.4 | <1 |
| O=CC(=O)CCC(=O)CC(=O)O | O=CC(O)=CC=C(O)C=C(O)O | 18.8 | 20.8 | <1 |